Calculated enthalpies of homolysis (isolated molecules, 298.15 K, ±0.5 kcal/mol)

N#Cc1cccc2cc(F)[nH]c12

bond	radicals formed	enthalpy of homolysis (kcal/mol)
N-H	N#Cc1cccc2c1[N]C(F)=C2 + hydrogen atom, [H]	90.2
C-H	N#Cc1cc[c]c2cc(F)[nH]c12 + hydrogen atom, [H]	113.6
C-H	N#Cc1c[c]cc2cc(F)[nH]c12 + hydrogen atom, [H]	113.7
C-H	N#Cc1[c]ccc2cc(F)[nH]c12 + hydrogen atom, [H]	114.9
C-H	N#Cc1cccc2[c]c(F)[nH]c12 + hydrogen atom, [H]	122.1
C-F	N#Cc1cccc2c[c][nH]c12 + fluorine atom, [F]	129.7
C-C	[C]#N + Fc1cc2ccc[c]c2[nH]1	136.2

CSC1CC(N)CC1Cl

bond	radicals formed	enthalpy of homolysis (kcal/mol)
C-S	C[S] + NC1C[CH]C(Cl)C1	69.2
C-S	methyl radical, [CH3] + NC1CC([S])C(Cl)C1	74.4
C-Cl	CSC1[CH]CC(N)C1 + chlorine atom, [Cl]	82.3
C-N	CSC1C[CH]CC1Cl + amino radical, [NH2]	83.6
C-H	CS[C]1CC(N)CC1Cl + hydrogen atom, [H]	87.9
C-H	CSC1C[C](N)CC1Cl + hydrogen atom, [H]	91.8
C-H	[CH2]SC1CC(N)CC1Cl + hydrogen atom, [H]	93.5
C-H	CSC1CC(N)C[C]1Cl + hydrogen atom, [H]	94.5
C-H	CSC1CC(N)[CH]C1Cl + hydrogen atom, [H]	96.1
C-H	CSC1[CH]C(N)CC1Cl + hydrogen atom, [H]	97.9
N-H	CSC1CC([NH])CC1Cl + hydrogen atom, [H]	100.1

Cc1nc(N)cs1

bond	radicals formed	enthalpy of homolysis (kcal/mol)
C-H	[CH2]c1nc(N)cs1 + hydrogen atom, [H]	86.6
N-H	Cc1nc([NH])cs1 + hydrogen atom, [H]	87.8
C-C	methyl radical, [CH3] + Nc1cs[c]n1	104.8
C-N	Cc1n[c]cs1 + amino radical, [NH2]	106.8
C-H	Cc1nc(N)[c]s1 + hydrogen atom, [H]	119.1